**Electron affinities of radicals, calculated (gas phase, 298.15 K, ±3 kJ/mol)**

radical: anion | electron affinity (kJ/mol)
C[N]C1CC(C#CSC)c2[nH]ncc2C(OC(F)(F)F)C1: C[N-]C1CC(C#CSC)c2[nH]ncc2C(OC(F)(F)F)C1 | 167
CNC1CC(C#CSC)C2=C(C=N[N]2)C(OC(F)(F)F)C1: CNC1CC(C#CSC)c2[n-]ncc2C(OC(F)(F)F)C1 | 332
C[N]C1CC(C)(OC(=O)C2CCCC2)Cc2cncnc21: C[N-]C1CC(C)(OC(=O)C2CCCC2)Cc2cncnc21 | 149
CNC1CC(C)(OC(=O)[C]2CCCC2)Cc2cncnc21: CNC1CC(C)(OC(=O)[C-]2CCCC2)Cc2cncnc21 | 160